# Computed conformers of OCC[C@@H]1CCCc2[nH]cnc2S1 (gas phase, atoms numbered as in the SMILES, hydrogens last, ±0.004 eV)

conformer  shape                                                                                    energy above the lowest (eV)
1          H14-O1-C2-C3 62°; O1-C2-C3-C4 -101°; C2-C3-C4-C5 -176°; hydrogen bond O1-H···N11 2.23 Å  0.000
2          H14-O1-C2-C3 -87°; O1-C2-C3-C4 51°; C2-C3-C4-C5 180°                                     0.005
3          H14-O1-C2-C3 -167°; O1-C2-C3-C4 61°; C2-C3-C4-C5 -167°                                   0.022
4          H14-O1-C2-C3 64°; O1-C2-C3-C4 -82°; C2-C3-C4-C5 -170°                                    0.055
5          H14-O1-C2-C3 69°; O1-C2-C3-C4 60°; C2-C3-C4-C5 -162°                                     0.063